Electron affinities of radicals, calculated (gas phase, 298.15 K, from a machine-learned potential, ±0.6 kcal/mol)

radical: anion, electron affinity (kcal/mol)
[CH2]S(=O)(=O)c1nc2ccc([N+](=O)[O-])cc2[nH]1: [CH2-]S(=O)(=O)c1nc2ccc([N+](=O)[O-])cc2[nH]1, 73.8
O=S(=O)([N]CC1CC1)c1cccc(C(F)(F)F)c1: O=S(=O)([N-]CC1CC1)c1cccc(C(F)(F)F)c1, 78.9
CS(=O)(=O)C1=Nc2ccc([N+](=O)[O-])cc2[N]1: CS(=O)(=O)c1nc2ccc([N+](=O)[O-])cc2[n-]1, 104.2